Reaction enthalpies from bond strengths, calculated (isolated molecules, 298.15 K, bond dissociation enthalpies in kJ/mol, machine-learned potential, ±1.9 kJ/mol)

O=C(O)CNC1CO1 + [H][H] (hydrogen) -> NCC(=O)O (glycine) + C1CO1 (ethylene oxide); broken N-C in O=C(O)CNC1CO1 391.2, H-H in [H][H] (hydrogen) 435.4; formed N-H in NCC(=O)O (glycine) 422.0, C-H in C1CO1 (ethylene oxide) 434.8; ΔH 826.6 - 856.8 = -30.2 kJ/mol